Reaction energies (computed, isolated molecules, 298.15 K, ±4 kJ/mol)

{"reaction": "C[Si](C)(C)CC(=O)OO + CSC (dimethyl sulfide) → C[Si](C)(C)CC(=O)O + CS(C)=O (dimethyl sulfoxide)", "type": "oxidation of dimethyl sulfide by the hydroperoxide", "reaction_enthalpy_kj_per_mol": -195.6, "gibbs_energy_of_reaction_kj_per_mol": -195.8, "log10_k": 34.3}
{"reaction": "C[Si](C)(C)CC(=O)OO + ClCl (chlorine) → C[Si](C)(C)C(Cl)C(=O)OO + Cl (hydrogen chloride)", "type": "chlorination of a saturated carbon", "reaction_enthalpy_kj_per_mol": -95.2, "gibbs_energy_of_reaction_kj_per_mol": -92.8, "log10_k": 16.3}
{"reaction": "O=C(O)c1ncccc1CCO + CN (methylamine) → CNC(=O)c1ncccc1CCO + O (water)", "type": "condensation of the acid with methylamine", "reaction_enthalpy_kj_per_mol": -45.0, "gibbs_energy_of_reaction_kj_per_mol": -39.6, "log10_k": 6.9}
{"reaction": "O=C(O)c1ncccc1CCO + CO (methanol) → COC(=O)c1ncccc1CCO + O (water)", "type": "esterification with methanol", "reaction_enthalpy_kj_per_mol": 0.9, "gibbs_energy_of_reaction_kj_per_mol": 6.1, "log10_k": -1.1}
{"reaction": "CC(C)(C)C1CCC(Cc2ccccc2)CC1 + ClCl (chlorine) → CC(C)(C)C1CCC(Cc2cccc(Cl)c2)CC1 + Cl (hydrogen chloride)", "type": "chlorination of the aromatic ring", "reaction_enthalpy_kj_per_mol": -124.8, "gibbs_energy_of_reaction_kj_per_mol": -121.5, "log10_k": 21.3}
{"reaction": "CC(C)(C)C1CCC(Cc2ccccc2)CC1 + ClCl (chlorine) → CC(C)(C)C1CCC(Cc2ccc(Cl)cc2)CC1 + Cl (hydrogen chloride)", "type": "chlorination of the aromatic ring", "reaction_enthalpy_kj_per_mol": -123.9, "gibbs_energy_of_reaction_kj_per_mol": -120.8, "log10_k": 21.2}
{"reaction": "NCC1(C(=O)S(=O)(=O)C2CNCC(O)C2)COC1 + C (methane) → CC1(CN)COC1 + O=CS(=O)(=O)C1CNCC(O)C1", "type": "exchange of groups with methane", "reaction_enthalpy_kj_per_mol": 45.6, "gibbs_energy_of_reaction_kj_per_mol": 32.5, "log10_k": -5.7}
{"reaction": "NCC1(C(=O)S(=O)(=O)C2CNCC(O)C2)COC1 → NCC1(C(=O)S(=O)(=O)C2C=CCNC2)COC1 + O (water)", "type": "loss of water", "reaction_enthalpy_kj_per_mol": 50.1, "gibbs_energy_of_reaction_kj_per_mol": 0.3, "log10_k": -0.1}